One bond to hydrogen stretched or pressed, calculated positions (Å) and forces (eV/Å, ±0.009). Atoms in the order of the SMILES, hydrogens last

molecule,bond,relaxed length (Å),length (Å),"force on H, away from its neighbour (eV/Å)",energy above the relaxed shape (eV)
O[C@@H](CCl)[C@H](O)Cc1ccc(Cl)cc1,O1–H15,0.97,0.88,5.08,0.18
CC(=O)NC[C@H](CN)c1ccco1,C7–H22,1.09,1.31,-3.83,0.52
CN(C)CC(=N)O,C1–H9,1.10,1.21,-2.42,0.15

# O[C@@H](CCl)[C@H](O)Cc1ccc(Cl)cc1

26
positions, forces
O 1.24 1.82 1.32 0.45 -2.41 -4.34
C 0.97 0.45 1.53 0.02 -0.06 -0.11
C 1.69 -0.08 2.76 0.00 0.03 0.03
Cl 1.25 0.88 4.21 0.00 0.00 0.00
C -0.53 0.16 1.58 -0.01 0.02 0.03
O -0.73 -1.24 1.67 0.00 0.01 0.01
C -1.29 0.78 0.41 0.00 0.01 -0.01
C -0.88 0.20 -0.92 -0.03 -0.01 -0.01
C -1.54 -0.92 -1.44 0.04 0.03 0.00
C -1.13 -1.49 -2.64 0.00 0.00 -0.01
C -0.07 -0.93 -3.33 0.00 0.00 0.02
Cl 0.44 -1.63 -4.83 0.00 0.00 -0.01
C 0.59 0.19 -2.84 0.00 0.01 0.01
C 0.18 0.74 -1.64 0.00 -0.03 -0.03
H 1.16 2.23 2.10 -0.45 2.44 4.43
H 1.39 -0.07 0.67 -0.02 -0.01 0.01
H 1.41 -1.11 2.96 0.00 0.00 -0.01
H 2.77 0.02 2.65 0.01 0.00 -0.01
H -0.94 0.58 2.51 0.01 -0.01 -0.01
H -0.59 -1.61 0.80 0.00 0.00 -0.01
H -1.13 1.85 0.41 0.00 -0.01 0.00
H -2.36 0.60 0.58 0.00 0.00 0.00
H -2.38 -1.34 -0.91 -0.01 -0.01 0.01
H -1.64 -2.36 -3.05 0.00 -0.01 0.00
H 1.42 0.61 -3.40 0.00 0.00 0.00
H 0.70 1.61 -1.25 0.01 0.02 0.01

# CC(=O)NC[C@H](CN)c1ccco1

27
positions, forces
C -1.94 -1.49 -2.40 0.02 0.01 0.00
C -1.33 -0.17 -2.01 -0.05 -0.05 0.06
O -0.85 0.59 -2.84 0.04 0.04 -0.04
N -1.34 0.12 -0.68 -0.02 -0.03 -0.03
C -0.73 1.31 -0.14 0.03 -0.01 -0.04
C 0.66 1.06 0.44 0.23 0.00 0.09
C 1.67 0.57 -0.61 2.85 -0.36 1.38
N 1.89 1.45 -1.74 0.11 -0.08 0.22
C 0.58 0.11 1.58 0.01 -0.05 0.01
C 1.02 -1.16 1.78 0.01 0.00 0.00
C 0.59 -1.54 3.10 -0.02 0.01 0.01
C -0.08 -0.48 3.59 0.02 -0.03 0.00
O -0.10 0.54 2.69 -0.02 0.02 0.01
H -1.15 -2.13 -2.80 -0.01 0.00 0.00
H -2.65 -1.32 -3.20 0.00 0.00 0.00
H -2.42 -2.00 -1.57 0.00 0.00 0.00
H -1.67 -0.59 -0.04 0.00 0.01 0.00
H -1.38 1.72 0.64 0.02 0.00 0.01
H -0.67 2.04 -0.95 0.00 0.00 -0.01
H 1.02 2.02 0.83 0.00 0.00 0.00
H 1.33 -0.40 -1.00 0.17 -0.04 0.07
H 2.81 0.35 -0.01 -3.36 0.60 -1.74
H 1.06 1.49 -2.32 -0.01 -0.06 0.00
H 2.12 2.38 -1.44 0.00 -0.01 0.01
H 1.59 -1.75 1.09 0.00 0.02 0.00
H 0.76 -2.48 3.60 0.00 0.00 -0.01
H -0.58 -0.28 4.52 0.00 0.01 -0.01

# CN(C)CC(=N)O

17
positions, forces
C -1.59 -1.17 -0.49 -0.47 -0.66 1.90
N -0.30 -0.49 -0.44 -0.17 -0.15 0.10
C 0.73 -1.42 -0.01 0.02 -0.01 -0.01
C -0.36 0.65 0.45 0.00 0.03 0.01
C 0.75 1.63 0.18 0.01 0.00 -0.04
N 1.48 1.71 -0.85 -0.01 0.01 0.03
O 0.90 2.50 1.20 0.01 0.01 0.01
H -2.35 -0.48 -0.86 -0.02 -0.02 0.11
H -1.94 -1.59 0.59 0.68 0.84 -2.17
H -1.52 -2.01 -1.18 -0.02 -0.05 0.10
H 1.69 -0.92 0.03 0.01 0.01 0.00
H 0.80 -2.24 -0.72 -0.01 0.01 0.00
H 0.52 -1.84 0.98 -0.02 0.01 -0.01
H -1.30 1.18 0.29 0.00 0.00 0.00
H -0.33 0.37 1.51 -0.01 -0.02 -0.01
H 1.20 0.98 -1.50 0.01 -0.01 -0.01
H 1.59 3.11 0.93 -0.01 -0.01 0.00